Conformers, computed (gas phase, atoms numbered as in the SMILES, hydrogens last, from a machine-learned potential, ±0.1 kcal/mol)

CS[C@]12CCN[C@]1(NC[C@H]1CCCOC1)C[C@@H](O)CC2

| conformer | shape | ΔE (kcal/mol) |
| --- | --- | --- |
| 1 | C1-S2-C3-C4 -85°; N6-C7-N8-C9 -57°; C7-N8-C9-C10 173°; N8-C9-C10-C11 62°; C16-C17-O18-H44 51°; S2 on C3 axial; C4 on C3 equatorial; N6 on C7 equatorial; N8 on C7 axial; O18 on C17 axial; C9 on C10 equatorial; hydrogen bond O18-H···N8 1.92 Å | 0.00 |
| 2 | C1-S2-C3-C4 34°; N6-C7-N8-C9 -58°; C7-N8-C9-C10 171°; N8-C9-C10-C11 169°; C16-C17-O18-H44 54°; S2 on C3 axial; C4 on C3 equatorial; N6 on C7 equatorial; N8 on C7 axial; O18 on C17 axial; C9 on C10 equatorial; hydrogen bond O18-H···N8 1.92 Å | 1.46 |
| 3 | C1-S2-C3-C4 34°; N6-C7-N8-C9 -54°; C7-N8-C9-C10 -167°; N8-C9-C10-C11 178°; C16-C17-O18-H44 -176°; S2 on C3 axial; C4 on C3 equatorial; N6 on C7 equatorial; N8 on C7 axial; O18 on C17 axial; C9 on C10 equatorial; hydrogen bond N8-H···O18 2.02 Å | 2.87 |
| 4 | C1-S2-C3-C4 -85°; N6-C7-N8-C9 -61°; C7-N8-C9-C10 168°; N8-C9-C10-C11 -63°; C16-C17-O18-H44 -174°; S2 on C3 axial; C4 on C3 equatorial; N6 on C7 equatorial; N8 on C7 axial; O18 on C17 axial; C9 on C10 equatorial; hydrogen bond N8-H···O18 2.07 Å | 3.20 |
| 5 | C1-S2-C3-C4 -82°; N6-C7-N8-C9 27°; C7-N8-C9-C10 -170°; N8-C9-C10-C11 174°; C16-C17-O18-H44 61°; S2 on C3 axial; C4 on C3 equatorial; N6 on C7 equatorial; N8 on C7 axial; O18 on C17 axial; C9 on C10 equatorial; hydrogen bond O18-H···N8 2.05 Å | 5.14 |

CS[C@]12CCN[C@]1(NC[C@@H]1CCCOC1)C[C@H](O)CC2

| conformer | shape | ΔE (kcal/mol) |
| --- | --- | --- |
| 1 | C1-S2-C3-C4 -85°; N6-C7-N8-C9 -69°; C7-N8-C9-C10 165°; N8-C9-C10-C11 -61°; C16-C17-O18-H44 179°; S2 on C3 axial; C4 on C3 equatorial; N6 on C7 equatorial; N8 on C7 axial; O18 on C17 equatorial; C9 on C10 axial | 0.00 |
| 2 | C1-S2-C3-C4 -76°; N6-C7-N8-C9 -67°; C7-N8-C9-C10 151°; N8-C9-C10-C11 60°; C16-C17-O18-H44 178°; hydrogen bond N8-H···O14 2.17 Å | 0.08 |
| 3 | C1-S2-C3-C4 -85°; N6-C7-N8-C9 -74°; C7-N8-C9-C10 164°; N8-C9-C10-C11 -59°; C16-C17-O18-H44 53°; S2 on C3 axial; C4 on C3 equatorial; N6 on C7 equatorial; N8 on C7 axial; O18 on C17 equatorial; C9 on C10 axial | 0.14 |
| 4 | C1-S2-C3-C4 35°; N6-C7-N8-C9 -55°; C7-N8-C9-C10 -172°; N8-C9-C10-C11 -57°; C16-C17-O18-H44 60°; S2 on C3 axial; C4 on C3 equatorial; N6 on C7 equatorial; N8 on C7 axial; O18 on C17 equatorial; C9 on C10 axial | 1.22 |
| 5 | C1-S2-C3-C4 -74°; N6-C7-N8-C9 -69°; C7-N8-C9-C10 164°; N8-C9-C10-C11 -58°; C16-C17-O18-H44 55° | 3.08 |

CS[C@]12CCN[C@]1(NC[C@@H]1CCCOC1)C[C@@H](O)CC2

| conformer | shape | ΔE (kcal/mol) |
| --- | --- | --- |
| 1 | C1-S2-C3-C4 -78°; N6-C7-N8-C9 -56°; C7-N8-C9-C10 169°; N8-C9-C10-C11 56°; C16-C17-O18-H44 51°; S2 on C3 axial; C4 on C3 equatorial; N6 on C7 equatorial; N8 on C7 axial; O18 on C17 axial; C9 on C10 equatorial; hydrogen bond O18-H···N8 1.91 Å | 0.00 |
| 2 | C1-S2-C3-C4 -79°; N6-C7-N8-C9 -57°; C7-N8-C9-C10 165°; N8-C9-C10-C11 178°; C16-C17-O18-H44 52°; hydrogen bond O18-H···N8 1.92 Å | 4.63 |
| 3 | C1-S2-C3-C4 22°; N6-C7-N8-C9 -56°; C7-N8-C9-C10 177°; N8-C9-C10-C11 -62°; C16-C17-O18-H44 -57°; S2 on C3 axial; C4 on C3 equatorial; N6 on C7 equatorial; N8 on C7 axial; O18 on C17 axial; C9 on C10 equatorial; hydrogen bond N8-H···O18 2.12 Å | 4.90 |
| 4 | C1-S2-C3-C4 20°; N6-C7-N8-C9 -59°; C7-N8-C9-C10 166°; N8-C9-C10-C11 60°; C16-C17-O18-H44 -55°; S2 on C3 axial; C4 on C3 equatorial; N6 on C7 equatorial; N8 on C7 axial; O18 on C17 axial; C9 on C10 equatorial; hydrogen bond N8-H···O18 2.13 Å | 4.98 |
| 5 | C1-S2-C3-C4 -77°; N6-C7-N8-C9 30°; C7-N8-C9-C10 -171°; N8-C9-C10-C11 59°; C16-C17-O18-H44 59°; S2 on C3 axial; C4 on C3 equatorial; N6 on C7 equatorial; N8 on C7 axial; O18 on C17 axial; C9 on C10 equatorial; hydrogen bond O18-H···N8 1.98 Å | 5.46 |

CS[C@]12CCN[C@@]1(NC[C@H]1CCCOC1)C[C@@H](O)CC2

| conformer | shape | ΔE (kcal/mol) |
| --- | --- | --- |
| 1 | C1-S2-C3-C4 40°; N6-C7-N8-C9 75°; C7-N8-C9-C10 -165°; N8-C9-C10-C11 -59°; C16-C17-O18-H44 60°; hydrogen bond O18-H···N6 2.12 Å | 0.00 |
| 2 | C1-S2-C3-C4 156°; N6-C7-N8-C9 40°; C7-N8-C9-C10 162°; N8-C9-C10-C11 -63°; C16-C17-O18-H44 -64°; S2 on C3 axial; C4 on C3 equatorial; N6 on C7 axial; N8 on C7 equatorial; O18 on C17 axial; C9 on C10 equatorial; hydrogen bond N6-H···O18 2.14 Å | 1.01 |
| 3 | C1-S2-C3-C4 40°; N6-C7-N8-C9 88°; C7-N8-C9-C10 -71°; N8-C9-C10-C11 -179°; C16-C17-O18-H44 59°; hydrogen bond O18-H···N6 2.09 Å | 1.25 |
| 4 | C1-S2-C3-C4 -68°; N6-C7-N8-C9 170°; C7-N8-C9-C10 -106°; N8-C9-C10-C11 176°; C16-C17-O18-H44 27°; hydrogen bond O18-H···N6 1.89 Å | 1.87 |
| 5 | C1-S2-C3-C4 -73°; N6-C7-N8-C9 -59°; C7-N8-C9-C10 175°; N8-C9-C10-C11 175°; C16-C17-O18-H44 58°; hydrogen bond O18-H···N6 2.15 Å | 2.12 |

CS[C@]12CCNCC[C@H]1CC2

| conformer | shape | ΔE (kcal/mol) |
| --- | --- | --- |
| 1 | C1-S2-C3-C4 -64° | 0.00 |
| 2 | C1-S2-C3-C4 -59° | 0.61 |
| 3 | C1-S2-C3-C4 -178° | 1.91 |
| 4 | C1-S2-C3-C4 68° | 2.06 |
| 5 | C1-S2-C3-C4 -179° | 2.14 |

CS[C@]12CCNCC[C@@H]1CC2

| conformer | shape | ΔE (kcal/mol) |
| --- | --- | --- |
| 1 | C1-S2-C3-C4 -63° | 0.00 |
| 2 | C1-S2-C3-C4 -173° | 2.51 |
| 3 | C1-S2-C3-C4 -71° | 3.13 |
| 4 | C1-S2-C3-C4 48° | 3.28 |